Bond dissociation enthalpy by substituent, calculated (gas phase, 298.15 K, ±0.03 eV)

substituent: molecule, product, bond dissociation enthalpy (eV)
methylthio: CSc1nc2ccc(C(C)=O)cc2[nH]1, CSc1nc2c[c]c(C(C)=O)cc2[nH]1 + [H], 4.865
aminomethyl: CC(=O)c1ccc2nc(CN)[nH]c2c1, CC(=O)c1[c]cc2nc(CN)[nH]c2c1 + [H], 4.859
isopropyl: CC(=O)c1ccc2nc(C(C)C)[nH]c2c1, CC(=O)c1[c]cc2nc(C(C)C)[nH]c2c1 + [H], 4.860
nitro: CC(=O)c1ccc2nc([N+](=O)[O-])[nH]c2c1, CC(=O)c1[c]cc2nc([N+](=O)[O-])[nH]c2c1 + [H], 4.878
tert-butyl: CC(=O)c1ccc2nc(C(C)(C)C)[nH]c2c1, CC(=O)c1[c]cc2nc(C(C)(C)C)[nH]c2c1 + [H], 4.854
cyano: CC(=O)c1ccc2nc(C#N)[nH]c2c1, CC(=O)c1[c]cc2nc(C#N)[nH]c2c1 + [H], 4.878
mercapto: CC(=O)c1ccc2nc(S)[nH]c2c1, CC(=O)c1[c]cc2nc(S)[nH]c2c1 + [H], 4.867
methylsulfonyl: CC(=O)c1ccc2nc(S(C)(=O)=O)[nH]c2c1, CC(=O)c1[c]cc2nc(S(C)(=O)=O)[nH]c2c1 + [H], 4.873
trifluoromethyl: CC(=O)c1ccc2nc(C(F)(F)F)[nH]c2c1, CC(=O)c1[c]cc2nc(C(F)(F)F)[nH]c2c1 + [H], 4.873
acetamido: CC(=O)Nc1nc2ccc(C(C)=O)cc2[nH]1, CC(=O)Nc1nc2c[c]c(C(C)=O)cc2[nH]1 + [H], 4.861
vinyl: C=Cc1nc2ccc(C(C)=O)cc2[nH]1, C=Cc1nc2c[c]c(C(C)=O)cc2[nH]1 + [H], 4.866
chloro: CC(=O)c1ccc2nc(Cl)[nH]c2c1, CC(=O)c1[c]cc2nc(Cl)[nH]c2c1 + [H], 4.870
fluoro: CC(=O)c1ccc2nc(F)[nH]c2c1, CC(=O)c1[c]cc2nc(F)[nH]c2c1 + [H], 4.870
methoxy: COc1nc2ccc(C(C)=O)cc2[nH]1, COc1nc2c[c]c(C(C)=O)cc2[nH]1 + [H], 4.862
methyl: CC(=O)c1ccc2nc(C)[nH]c2c1, CC(=O)c1[c]cc2nc(C)[nH]c2c1 + [H], 4.864
bromo: CC(=O)c1ccc2nc(Br)[nH]c2c1, CC(=O)c1[c]cc2nc(Br)[nH]c2c1 + [H], 4.870
formyl: CC(=O)c1ccc2nc(C=O)[nH]c2c1, CC(=O)c1[c]cc2nc(C=O)[nH]c2c1 + [H], 4.871
hydroxymethyl: CC(=O)c1ccc2nc(CO)[nH]c2c1, CC(=O)c1[c]cc2nc(CO)[nH]c2c1 + [H], 4.860
hydroxy: CC(=O)c1ccc2nc(O)[nH]c2c1, CC(=O)c1[c]cc2nc(O)[nH]c2c1 + [H], 4.864
cyclopropyl: CC(=O)c1ccc2nc(C3CC3)[nH]c2c1, CC(=O)c1[c]cc2nc(C3CC3)[nH]c2c1 + [H], 4.861

mercapto: O=S(=O)(NCS)c1cccc(CO)c1, O=S(=O)(NCS)c1[c]c(CO)ccc1 + [H], 4.975
acetamido: CC(=O)NCNS(=O)(=O)c1cccc(CO)c1, CC(=O)NCNS(=O)(=O)c1[c]c(CO)ccc1 + [H], 4.880
hydroxy: O=S(=O)(NCO)c1cccc(CO)c1, O=S(=O)(NCO)c1[c]c(CO)ccc1 + [H], 4.965
trifluoromethyl: O=S(=O)(NCC(F)(F)F)c1cccc(CO)c1, O=S(=O)(NCC(F)(F)F)c1[c]c(CO)ccc1 + [H], 4.967
bromo: O=S(=O)(NCBr)c1cccc(CO)c1, O=S(=O)(NCBr)c1[c]c(CO)ccc1 + [H], 4.948
methylsulfonyl: CS(=O)(=O)CNS(=O)(=O)c1cccc(CO)c1, CS(=O)(=O)CNS(=O)(=O)c1[c]c(CO)ccc1 + [H], 4.977
methoxy: COCNS(=O)(=O)c1cccc(CO)c1, COCNS(=O)(=O)c1[c]c(CO)ccc1 + [H], 4.946
aminomethyl: NCCNS(=O)(=O)c1cccc(CO)c1, NCCNS(=O)(=O)c1[c]c(CO)ccc1 + [H], 4.947
vinyl: C=CCNS(=O)(=O)c1cccc(CO)c1, C=CCNS(=O)(=O)c1[c]c(CO)ccc1 + [H], 4.953
dimethylamino: CN(C)CNS(=O)(=O)c1cccc(CO)c1, CN(C)CNS(=O)(=O)c1[c]c(CO)ccc1 + [H], 4.951
acetyl: CC(=O)CNS(=O)(=O)c1cccc(CO)c1, CC(=O)CNS(=O)(=O)c1[c]c(CO)ccc1 + [H], 4.898
ethyl: CCCNS(=O)(=O)c1cccc(CO)c1, CCCNS(=O)(=O)c1[c]c(CO)ccc1 + [H], 4.953
methylthio: CSCNS(=O)(=O)c1cccc(CO)c1, CSCNS(=O)(=O)c1[c]c(CO)ccc1 + [H], 4.949
formyl: O=CCNS(=O)(=O)c1cccc(CO)c1, O=CCNS(=O)(=O)c1[c]c(CO)ccc1 + [H], 4.900
fluoro: O=S(=O)(NCF)c1cccc(CO)c1, O=S(=O)(NCF)c1[c]c(CO)ccc1 + [H], 4.973
nitro: O=[N+]([O-])CNS(=O)(=O)c1cccc(CO)c1, O=[N+]([O-])CNS(=O)(=O)c1[c]c(CO)ccc1 + [H], 4.948
hydroxymethyl: O=S(=O)(NCCO)c1cccc(CO)c1, O=S(=O)(NCCO)c1[c]c(CO)ccc1 + [H], 4.908
methyl: CCNS(=O)(=O)c1cccc(CO)c1, CCNS(=O)(=O)c1[c]c(CO)ccc1 + [H], 4.953
cyano: N#CCNS(=O)(=O)c1cccc(CO)c1, N#CCNS(=O)(=O)c1[c]c(CO)ccc1 + [H], 4.906
cyclopropyl: O=S(=O)(NCC1CC1)c1cccc(CO)c1, O=S(=O)(NCC1CC1)c1[c]c(CO)ccc1 + [H], 4.960

formyl: O=Cc1cccc(S(=O)(=O)NCC(=O)O)c1, O=Cc1cccc(S(=O)(=O)N[CH]C(=O)O)c1 + [H], 3.669
cyano: N#Cc1cccc(S(=O)(=O)NCC(=O)O)c1, N#Cc1cccc(S(=O)(=O)N[CH]C(=O)O)c1 + [H], 3.749
fluoro: O=C(O)CNS(=O)(=O)c1cccc(F)c1, O=C(O)[CH]NS(=O)(=O)c1cccc(F)c1 + [H], 3.720
acetoxy: CC(=O)Oc1cccc(S(=O)(=O)NCC(=O)O)c1, CC(=O)Oc1cccc(S(=O)(=O)N[CH]C(=O)O)c1 + [H], 3.829
ethynyl: C#Cc1cccc(S(=O)(=O)NCC(=O)O)c1, C#Cc1cccc(S(=O)(=O)N[CH]C(=O)O)c1 + [H], 3.724
methoxycarbonyl: COC(=O)c1cccc(S(=O)(=O)NCC(=O)O)c1, COC(=O)c1cccc(S(=O)(=O)N[CH]C(=O)O)c1 + [H], 3.725
hydroxymethyl: O=C(O)CNS(=O)(=O)c1cccc(CO)c1, O=C(O)[CH]NS(=O)(=O)c1cccc(CO)c1 + [H], 3.797
chloro: O=C(O)CNS(=O)(=O)c1cccc(Cl)c1, O=C(O)[CH]NS(=O)(=O)c1cccc(Cl)c1 + [H], 3.662
cyclopropyl: O=C(O)CNS(=O)(=O)c1cccc(C2CC2)c1, O=C(O)[CH]NS(=O)(=O)c1cccc(C2CC2)c1 + [H], 3.707
mercapto: O=C(O)CNS(=O)(=O)c1cccc(S)c1, O=C(O)[CH]NS(=O)(=O)c1cccc(S)c1 + [H], 3.743
carbamoyl: NC(=O)c1cccc(S(=O)(=O)NCC(=O)O)c1, NC(=O)c1cccc(S(=O)(=O)N[CH]C(=O)O)c1 + [H], 3.777
tert-butyl: CC(C)(C)c1cccc(S(=O)(=O)NCC(=O)O)c1, CC(C)(C)c1cccc(S(=O)(=O)N[CH]C(=O)O)c1 + [H], 3.717
hydroxy: O=C(O)CNS(=O)(=O)c1cccc(O)c1, O=C(O)[CH]NS(=O)(=O)c1cccc(O)c1 + [H], 3.733
methylsulfonyl: CS(=O)(=O)c1cccc(S(=O)(=O)NCC(=O)O)c1, CS(=O)(=O)c1cccc(S(=O)(=O)N[CH]C(=O)O)c1 + [H], 3.780
nitro: O=C(O)CNS(=O)(=O)c1cccc([N+](=O)[O-])c1, O=C(O)[CH]NS(=O)(=O)c1cccc([N+](=O)[O-])c1 + [H], 3.670
ethyl: CCc1cccc(S(=O)(=O)NCC(=O)O)c1, CCc1cccc(S(=O)(=O)N[CH]C(=O)O)c1 + [H], 3.716
methoxy: COc1cccc(S(=O)(=O)NCC(=O)O)c1, COc1cccc(S(=O)(=O)N[CH]C(=O)O)c1 + [H], 3.708
bromo: O=C(O)CNS(=O)(=O)c1cccc(Br)c1, O=C(O)[CH]NS(=O)(=O)c1cccc(Br)c1 + [H], 3.731
isopropyl: CC(C)c1cccc(S(=O)(=O)NCC(=O)O)c1, CC(C)c1cccc(S(=O)(=O)N[CH]C(=O)O)c1 + [H], 3.710
methyl: Cc1cccc(S(=O)(=O)NCC(=O)O)c1, Cc1cccc(S(=O)(=O)N[CH]C(=O)O)c1 + [H], 3.700